Conformers (computed, isolated molecules, atoms numbered as in the SMILES, hydrogens last, ±0.4 kJ/mol):

COC/C=C/[C@@H]1C[C@@H]1C(C)(C)C:

conformer  shape                                                                        energy above the lowest (kJ/mol)
1          C1-O2-C3-C4 -68°; O2-C3-C4-C5 117°; C4-C5-C6-C7 -162°; C7-C8-C9-C10 -157°    0.0
2          C1-O2-C3-C4 175°; O2-C3-C4-C5 121°; C4-C5-C6-C7 -163°; C7-C8-C9-C10 -150°    2.4
3          C1-O2-C3-C4 -176°; O2-C3-C4-C5 -122°; C4-C5-C6-C7 -159°; C7-C8-C9-C10 -148°  3.0
4          C1-O2-C3-C4 65°; O2-C3-C4-C5 -131°; C4-C5-C6-C7 -39°; C7-C8-C9-C10 -153°     4.1
5          C1-O2-C3-C4 -176°; O2-C3-C4-C5 -118°; C4-C5-C6-C7 -27°; C7-C8-C9-C10 -22°    4.1

COC/C=C\[C@@H]1C[C@@H]1C(C)(C)C:

conformer  shape                                                                     energy above the lowest (kJ/mol)
1          C1-O2-C3-C4 -180°; O2-C3-C4-C5 -128°; C4-C5-C6-C7 172°; C7-C8-C9-C10 91°  0.0
2          C1-O2-C3-C4 -71°; O2-C3-C4-C5 123°; C4-C5-C6-C7 179°; C7-C8-C9-C10 93°    0.3
3          C1-O2-C3-C4 69°; O2-C3-C4-C5 -136°; C4-C5-C6-C7 -167°; C7-C8-C9-C10 88°   0.8
4          C1-O2-C3-C4 176°; O2-C3-C4-C5 131°; C4-C5-C6-C7 180°; C7-C8-C9-C10 -149°  1.7

CCC(=O)N(C)C[N+](=O)[O-]:

conformer  shape                                                                  energy above the lowest (kJ/mol)
1          C1-C2-C3-O4 -1°; C2-C3-N5-C6 -14°; C3-N5-C7-N8 81°; N5-C7-N8-O9 178°   0.0
2          C1-C2-C3-O4 2°; C2-C3-N5-C6 -173°; C3-N5-C7-N8 -80°; N5-C7-N8-O9 12°   3.4
3          C1-C2-C3-O4 -95°; C2-C3-N5-C6 -12°; C3-N5-C7-N8 82°; N5-C7-N8-O9 179°  4.6
4          C1-C2-C3-O4 96°; C2-C3-N5-C6 -15°; C3-N5-C7-N8 84°; N5-C7-N8-O9 -3°    5.2

Cc1nc(C2CC2)cs1:

conformer  shape             energy above the lowest (kJ/mol)
1          N3-C4-C5-C6 97°   0.0
2          N3-C4-C5-C6 145°  0.8

18
Cc1nc(C2CC2)cs1 conformer 1, 0.0 kJ/mol
C -0.151 3.212 -1.300
C -0.468 1.849 -0.782
N 0.409 0.898 -0.655
C -0.171 -0.261 -0.176
C 0.695 -1.434 0.053
C 1.222 -1.700 1.442
C 0.199 -2.615 0.833
C -1.512 -0.174 0.056
S -2.074 1.401 -0.316
H 0.928 3.333 -1.317
H -0.533 3.337 -2.313
H -0.590 3.986 -0.675
H 1.382 -1.636 -0.756
H 2.237 -2.054 1.534
H 0.891 -1.032 2.221
H 0.519 -3.594 0.510
H -0.803 -2.577 1.231
H -2.180 -0.939 0.409

18
Cc1nc(C2CC2)cs1 conformer 2, 0.8 kJ/mol
C -3.137 1.389 -0.821
C -1.820 1.022 -0.223
N -1.038 0.098 -0.703
C 0.111 -0.030 0.048
C 1.110 -1.038 -0.360
C 2.580 -0.760 -0.170
C 1.899 -1.782 0.687
C 0.192 0.817 1.116
S -1.204 1.805 1.189
H -3.294 0.774 -1.703
H -3.159 2.438 -1.111
H -3.950 1.215 -0.118
H 0.823 -1.587 -1.243
H 2.838 0.188 0.278
H 3.258 -1.107 -0.934
H 1.695 -1.526 1.717
H 2.114 -2.824 0.508
H 0.981 0.908 1.844

CCNc1cccc(C(F)(F)F)c1:

conformer  shape                                                   energy above the lowest (kJ/mol)
1          C1-C2-N3-C4 173°; C2-N3-C4-C5 -165°; C7-C8-C9-F10 148°  0.0
2          C1-C2-N3-C4 173°; C2-N3-C4-C5 17°; C7-C8-C9-F10 91°     0.6
3          C1-C2-N3-C4 66°; C2-N3-C4-C5 -161°; C7-C8-C9-F10 147°   2.0
4          C1-C2-N3-C4 66°; C2-N3-C4-C5 21°; C7-C8-C9-F10 30°      2.7
5          C1-C2-N3-C4 66°; C2-N3-C4-C5 22°; C7-C8-C9-F10 92°      2.7

O=C(Nc1cnns1)N[C@@H]1CCCN1:

conformer  shape                                                                                                     energy above the lowest (kJ/mol)
1          O1-C2-N3-C4 2°; C2-N3-C4-C5 177°; O1-C2-N9-C10 154°; C2-N9-C10-C11 179°; hydrogen bond N3-H···N14 1.96 Å  0.0
2          O1-C2-N3-C4 1°; C2-N3-C4-C5 178°; O1-C2-N9-C10 11°; C2-N9-C10-C11 -84°                                    9.5
3          O1-C2-N3-C4 2°; C2-N3-C4-C5 1°; O1-C2-N9-C10 -152°; C2-N9-C10-C11 52°; hydrogen bond N3-H···N14 1.95 Å    10.5
4          O1-C2-N3-C4 0°; C2-N3-C4-C5 -3°; O1-C2-N9-C10 156°; C2-N9-C10-C11 -170°; hydrogen bond N3-H···N14 2.00 Å  13.1